Calculated positions (Å), displacements from the relaxed shape (Å), forces (meV/Å, ±9) and work on the way back, half of force times distance (meV), distorted molecules. Atoms in the order of the SMILES, hydrogens last

COc1ccc(CC(O)O)cc1

24
positions, displacements, forces, work
C -2.955 2.355 -1.536 0.025 0.015 0.070 1030 -451 -2537 79
O -2.809 0.894 -1.531 -0.038 -0.053 -0.045 3200 2644 2043 177
C -1.385 0.570 -0.939 0.163 0.024 0.109 -9110 -3573 -3063 952
C -0.430 1.423 -0.738 0.078 0.017 -0.019 -372 550 -246 7
C 0.703 0.845 -0.344 -0.004 -0.027 -0.061 5961 511 3919 138
C 1.000 -0.564 -0.153 0.095 -0.066 0.014 -7606 4956 -3344 548
C 2.246 -0.920 0.283 0.036 0.125 -0.060 3925 -5653 2768 366
C 2.190 -1.407 1.831 0.026 -0.036 0.000 3488 1375 -1477 -21
O 1.370 -2.550 1.957 0.059 -0.068 -0.031 1114 1664 -5329 -59
O 1.891 -0.260 2.610 0.154 0.030 -0.001 -5539 -1038 -2085 441
C -0.219 -1.377 -0.525 -0.061 -0.031 -0.025 2743 5871 1294 191
C -1.447 -0.841 -0.816 -0.080 -0.006 0.121 5385 2766 905 169
H -3.034 2.927 -0.635 -0.172 0.086 0.009 1010 -371 1252 97
H -2.251 2.847 -2.310 0.044 0.066 0.021 -598 -784 1519 23
H -3.891 2.600 -1.935 0.110 0.139 0.017 -1683 -377 -1003 127
H -0.563 2.439 -0.866 0.055 -0.037 -0.068 -47 1802 -105 31
H 1.418 1.726 0.154 -0.098 0.178 0.192 -935 -2750 -1588 351
H 2.494 -1.972 -0.138 0.011 -0.017 0.053 219 1758 -34 15
H 3.092 -0.215 0.211 0.089 0.099 0.021 -752 -318 -228 52
H 3.274 -1.632 2.138 0.111 -0.027 -0.060 -1474 -17 -411 69
H 1.258 -2.532 2.823 0.055 0.089 -0.109 -1308 -732 6204 407
H 0.848 -0.117 2.151 -0.077 -0.161 -0.062 4022 225 2210 241
H 0.046 -2.287 -0.386 0.078 0.128 0.020 525 -6498 363 392
H -2.120 -1.488 -1.169 0.068 -0.002 0.030 -3195 -1559 -1027 122

Sum of the work: 4917 meV. Energy above the relaxed shape: 5120 meV

Cc1ccc(CBN(C)C)cc1

28
positions, displacements, forces, work
C -4.343 1.493 0.641 -0.061 0.149 0.029 2386 -6318 -5857 628
C -3.052 0.587 0.672 -0.084 -0.028 0.028 2481 -276 950 87
C -2.769 -0.751 0.130 0.033 -0.148 0.143 -2072 3885 -962 390
C -1.439 -1.245 -0.019 0.142 0.021 -0.018 -9865 -6661 -5412 722
C -0.486 -0.759 0.601 -0.006 -0.023 -0.072 8408 4152 4366 230
C 0.907 -1.373 0.559 0.049 0.061 -0.089 -723 -2790 647 132
B 1.673 -1.169 -0.817 0.113 -0.046 -0.079 -7795 -4836 1030 370
N 2.555 -0.291 -0.951 -0.086 -0.026 -0.041 7615 5859 -1386 375
C 3.327 0.470 0.027 0.007 0.000 -0.112 -2619 -1326 3592 210
C 3.189 -0.035 -2.209 -0.015 -0.048 0.011 -2937 5214 -935 108
C -0.656 0.449 1.300 -0.010 -0.035 -0.028 -463 3005 1304 69
C -1.907 1.181 1.316 -0.038 0.036 -0.001 1200 -3223 -1000 80
H -4.193 2.125 -0.197 0.102 0.032 -0.015 -208 884 -525 -7
H -5.091 0.743 0.400 0.015 0.087 -0.031 -798 563 151 -16
H -4.445 1.921 1.487 0.024 0.062 -0.065 -966 3079 5691 101
H -3.652 -1.043 -0.481 -0.011 0.000 0.056 1002 -824 448 -7
H -1.472 -2.302 -0.630 0.008 -0.090 -0.111 752 2712 1550 205
H 0.642 -2.499 0.565 -0.056 0.012 -0.162 717 1356 212 29
H 1.439 -1.194 1.513 -0.001 -0.061 -0.006 -188 104 -584 1
H 1.043 -1.667 -1.794 -0.071 -0.043 -0.064 1143 326 737 71
H 2.893 0.247 1.067 0.005 0.003 -0.041 496 239 -1409 -30
H 4.316 0.121 0.121 -0.065 -0.093 -0.039 1342 -213 -461 25
H 3.263 1.537 -0.014 0.025 -0.008 0.023 -7 532 -892 12
H 3.068 1.179 -2.455 -0.060 0.100 -0.005 775 -2622 912 157
H 4.182 -0.262 -2.268 -0.079 0.001 -0.018 2521 -843 -97 99
H 2.589 -0.343 -3.004 -0.078 0.208 -0.029 -569 -1454 -1208 112
H 0.224 0.976 1.859 0.034 0.059 -0.005 -1525 -1304 -1135 62
H -1.954 2.097 1.847 0.017 0.011 0.002 -104 780 273 -4

Sum of the work: 4211 meV. Energy above the relaxed shape: 4133 meV

COC(=O)/C=C\C=N\c1ccc(C(F)(F)F)cc1

28
positions, displacements, forces, work
C 0.721 3.843 -4.193 -0.007 -0.024 0.014 -486 2381 -1114 35
O 0.980 4.109 -2.830 -0.030 -0.004 -0.004 256 24 400 5
C 0.788 3.058 -2.016 -0.002 -0.007 0.001 -586 -244 -581 -1
O 0.371 1.994 -2.432 -0.019 -0.002 -0.018 346 347 480 8
C 1.093 3.446 -0.635 -0.015 0.014 -0.014 612 -652 2265 25
C 0.979 2.606 0.476 0.018 -0.021 0.031 70 2131 -2685 63
C 0.479 1.274 0.428 0.016 0.016 -0.012 -144 -960 2507 24
N 0.415 0.635 1.573 -0.006 0.006 0.017 2 94 -1281 11
C -0.035 -0.707 1.537 -0.015 0.001 0.001 739 -693 -554 6
C 0.405 -1.658 0.532 0.044 -0.045 -0.012 -1216 2606 1842 96
C -0.077 -2.919 0.584 0.008 0.009 -0.008 -6 -1919 -113 8
C -0.886 -3.351 1.637 0.029 -0.013 0.011 -464 463 6 10
C -1.422 -4.760 1.693 -0.014 -0.010 -0.017 1928 750 1101 27
F -0.980 -5.375 2.816 -0.023 -0.007 0.005 621 -252 -183 7
F -2.701 -4.795 1.823 0.046 0.008 0.058 -2472 51 -459 70
F -1.056 -5.476 0.644 -0.030 0.009 -0.017 54 -398 -291 0
C -1.284 -2.447 2.626 0.006 -0.005 0.000 308 -103 -105 -1
C -0.834 -1.130 2.604 -0.004 0.008 0.013 590 -1081 -1679 16
H -0.330 3.613 -4.363 -0.010 0.004 -0.027 113 -161 111 2
H 0.956 4.814 -4.739 -0.006 0.022 -0.019 -269 -1273 763 20
H 1.345 3.078 -4.574 0.002 0.026 0.004 541 -874 -246 11
H 1.528 4.457 -0.482 0.042 0.022 0.001 -539 -857 -235 21
H 1.225 3.018 1.431 -0.007 0.016 0.008 182 -23 449 -1
H 0.116 0.849 -0.469 -0.015 0.023 0.031 -182 -339 -998 18
H 1.012 -1.287 -0.249 -0.011 0.008 -0.001 665 72 -710 3
H 0.215 -3.650 -0.166 -0.001 -0.019 0.004 -61 197 82 2
H -1.909 -2.772 3.438 0.021 -0.001 0.006 -172 -149 136 1
H -1.086 -0.430 3.334 0.007 0.002 -0.030 -429 864 1090 17

Sum of the work: 503 meV. Energy above the relaxed shape: 512 meV

C=CCCCC[C@@H]1CO1

23
positions, displacements, forces, work
C 0.387 -2.053 2.230 0.074 -0.023 -0.020 -1901 -1691 4344 94
C 1.255 -1.266 1.756 -0.002 -0.059 -0.038 4669 4646 3028 199
C 1.323 -0.795 0.471 -0.122 0.040 0.114 3243 -1410 -7319 643
C 1.359 0.586 0.025 -0.027 -0.091 -0.102 29 4416 6758 546
C 0.162 1.483 0.528 0.086 0.160 -0.045 -2201 -10744 2741 1016
C -1.115 0.855 -0.121 0.048 0.062 0.024 -1037 -3917 395 142
C -1.137 0.928 -1.573 -0.042 -0.036 0.060 3635 7732 587 198
C -1.725 0.176 -2.491 0.089 0.096 0.055 -13765 -4655 -6916 1026
O -0.529 -0.074 -2.504 -0.127 -0.021 -0.135 9915 -614 1528 726
H -0.449 -2.439 1.741 -0.056 0.060 0.165 -900 -666 -1146 89
H 0.375 -2.157 3.322 0.147 0.109 0.021 0 -476 -466 31
H 2.081 -0.626 2.423 0.135 0.130 -0.079 -2165 -2149 -1035 245
H 0.708 -1.281 -0.228 0.009 0.057 0.032 -1541 -1216 -504 50
H 2.344 -1.087 -0.065 -0.077 0.106 -0.086 -1318 -219 1434 23
H 2.218 1.013 0.620 0.010 -0.137 -0.050 -380 -1 -299 -6
H 1.662 0.852 -0.892 0.109 -0.022 0.041 407 -45 -3771 55
H 0.204 2.400 0.362 0.061 -0.002 -0.048 613 7969 -1784 -54
H -0.054 1.334 1.677 0.000 0.156 0.030 957 286 -1998 8
H -2.069 1.293 0.163 -0.024 -0.032 -0.059 27 292 473 19
H -1.364 -0.429 0.018 -0.050 -0.164 -0.058 1159 3596 446 337
H -0.902 2.078 -1.898 -0.029 0.110 0.086 -244 -2810 340 136
H -2.349 -0.689 -2.134 0.053 0.041 0.000 -99 609 199 -10
H -2.220 0.301 -3.650 -0.101 -0.139 -0.130 893 1069 2967 312

Sum of the work: 5825 meV. Energy above the relaxed shape: 5818 meV